One bond to hydrogen stretched or pressed, calculated positions (nm) and forces (kJ/mol/nm, ±9). Atoms in the order of the SMILES, hydrogens last

molecule,bond,relaxed length (nm),length (nm),"force on H, away from its neighbour (kJ/mol/nm)",energy above the relaxed shape (kJ/mol)
O[C@@H](CC(F)F)C(F)F,C2–H11,0.1094,0.1423,-4176,93.4
CC(=O)N[C@@H](CN)C[Si](C)(C)C,C5–H17,0.1090,0.0959,6106,35.0

O[C@@H](CC(F)F)C(F)F:

atom x y z Fx Fy Fz
O1 0.1125 -0.0169 0.1195 -193 -153 -392
C2 0.0573 -0.0194 -0.0107 111 -3090 -877
C3 -0.0843 0.0331 -0.0009 57 -299 -103
C4 -0.1703 -0.0561 0.0846 2 -76 19
F5 -0.1793 -0.1794 0.0278 -58 25 26
F6 -0.2961 -0.0054 0.0903 -7 17 -3
C7 0.1414 0.0673 -0.1019 36 -524 -222
F8 0.2682 0.0180 -0.1042 10 74 10
F9 0.0935 0.0618 -0.2285 21 65 46
H10 0.1999 -0.0567 0.1162 15 19 -36
H11 0.0575 -0.1510 -0.0648 -2 3904 1486
H12 -0.1293 0.0394 -0.0997 1 -2 -7
H13 -0.0832 0.1324 0.0441 37 14 14
H14 -0.1337 -0.0687 0.1862 0 4 -13
H15 0.1462 0.1713 -0.0702 -32 20 49

CC(=O)N[C@@H](CN)C[Si](C)(C)C:

atom x y z Fx Fy Fz
C1 -0.0876 -0.1616 -0.3041 7 -28 16
C2 -0.1175 -0.0963 -0.1715 25 -47 16
O3 -0.1986 -0.0052 -0.1618 -12 28 38
N4 -0.0464 -0.1428 -0.0663 67 -68 -47
C5 -0.0660 -0.0963 0.0697 5047 -2869 -100
C6 -0.0783 -0.2189 0.1598 63 -34 -5
N7 0.0411 -0.3026 0.1472 -6 -46 20
C8 0.0467 -0.0029 0.1149 108 -16 -10
Si9 0.0577 0.1677 0.0347 -2 8 17
C10 0.1890 0.2610 0.1303 -20 10 6
C11 -0.1068 0.2539 0.0501 0 11 0
C12 0.1093 0.1590 -0.1446 4 -9 1
H13 -0.0376 -0.0889 -0.3677 14 21 -17
H14 -0.0247 -0.2500 -0.2950 -6 8 -4
H15 -0.1816 -0.1883 -0.3517 -9 -1 -1
H16 0.0143 -0.2222 -0.0774 22 -9 -19
H17 -0.1495 -0.0491 0.0707 -5306 3021 100
H18 -0.0978 -0.1855 0.2622 2 2 2
H19 -0.1640 -0.2777 0.1269 0 2 -2
H20 0.0250 -0.3935 0.1884 4 19 -13
H21 0.1186 -0.2613 0.1973 -4 6 0
H22 0.0357 0.0152 0.2225 -2 -2 8
H23 0.1431 -0.0533 0.1019 -9 18 12
H24 0.1619 0.2711 0.2355 2 -1 -12
H25 0.2027 0.3614 0.0897 -1 -11 6
H26 0.2852 0.2099 0.1255 17 -3 -4
H27 -0.1394 0.2595 0.1541 3 3 -2
H28 -0.1825 0.2003 -0.0073 -8 -9 -5
H29 -0.1011 0.3559 0.0116 4 -6 5
H30 0.0282 0.1217 -0.2070 -2 -2 -3
H31 0.1356 0.2586 -0.1805 2 8 -3
H32 0.1965 0.0947 -0.1584 0 -3 -1